Bond dissociation enthalpy by substituent (calculated, isolated molecules, 298.15 K, from a machine-learned potential, ±2 kJ/mol)

| substituent | molecule | product | bond dissociation enthalpy (kJ/mol) |
| --- | --- | --- | --- |
| amino | COc1ccc2c(N)c[nH]c2c1 | COc1ccc2c(c1)[N]C=C2N + [H] | 330.8 |
| vinyl | C=Cc1c[nH]c2cc(OC)ccc12 | C=CC1=C[N]c2cc(OC)ccc21 + [H] | 352.9 |
| methylthio | COc1ccc2c(SC)c[nH]c2c1 | COc1ccc2c(c1)[N]C=C2SC + [H] | 353.5 |
| fluoro | COc1ccc2c(F)c[nH]c2c1 | COc1ccc2c(c1)[N]C=C2F + [H] | 359.8 |
| ethynyl | C#Cc1c[nH]c2cc(OC)ccc12 | C#CC1=C[N]c2cc(OC)ccc21 + [H] | 362.4 |
| chloro | COc1ccc2c(Cl)c[nH]c2c1 | COc1ccc2c(c1)[N]C=C2Cl + [H] | 362.5 |
| bromo | COc1ccc2c(Br)c[nH]c2c1 | COc1ccc2c(c1)[N]C=C2Br + [H] | 364.0 |
| trifluoromethyl | COc1ccc2c(C(F)(F)F)c[nH]c2c1 | COc1ccc2c(c1)[N]C=C2C(F)(F)F + [H] | 386.8 |